# Tautomers (computed, isolated molecules, 298.15 K, ±2 kJ/mol)

| tautomer A | tautomer B | ΔH (A to B) (kJ/mol) | ΔG (A to B) (kJ/mol) |
| --- | --- | --- | --- |
| C=C(S)OCP(C)C | CC(=S)OCP(C)C | -60.8 | -61.0 |
| C=C(S)OC[Si](C)(C)C | CC(=S)OC[Si](C)(C)C | -61.9 | -62.4 |
| C=C(S)OCc1ccc(C)cc1 | CC(=S)OCc1ccc(C)cc1 | -62.4 | -64.7 |
| C=C(S)OCc1ccc(Cl)cc1 | CC(=S)OCc1ccc(Cl)cc1 | -61.3 | -62.3 |
| C=C(S)OCc1ccc(F)cc1 | CC(=S)OCc1ccc(F)cc1 | -62.1 | -64.3 |
| C=C(S)OCc1ccc(N)cc1 | CC(=S)OCc1ccc(N)cc1 | -63.1 | -63.2 |
| CC(C)(C)C=C(S)OC=C(O)O | CC(C)(C)CC(=S)OCC(=O)O | -171.2 | -165.1 |
| CC(C)(C)C=C(S)OCC(=O)O | CC(C)(C)CC(=S)OCC(=O)O | -69.5 | -66.3 |
| CC(C)(C)CC(=S)OC=C(O)O | CC(C)(C)CC(=S)OCC(=O)O | -110.0 | -105.9 |